Computed conformers (gas phase, atoms numbered as in the SMILES, hydrogens last, ±0.4 kJ/mol)

CO[C@H]1C[C@H](SC)CC[C@@H]1S:

conformer: shape | relative energy (kJ/mol)
1: C1-O2-C3-C4 84°; C4-C5-S6-C7 166°; C9-C10-S11-H27 25°; O2 on C3 equatorial; S6 on C5 axial; S11 on C10 equatorial | 0.00
2: C1-O2-C3-C4 -71°; C4-C5-S6-C7 68°; C9-C10-S11-H27 47°; O2 on C3 equatorial; S6 on C5 axial; S11 on C10 equatorial | 7.00
3: C1-O2-C3-C4 81°; C4-C5-S6-C7 -40°; C9-C10-S11-H27 -175°; O2 on C3 equatorial; S6 on C5 axial; S11 on C10 equatorial | 10.77
4: C1-O2-C3-C4 70°; C4-C5-S6-C7 166°; C9-C10-S11-H27 -54° | 15.10
5: C1-O2-C3-C4 80°; C4-C5-S6-C7 177°; C9-C10-S11-H27 -177° | 15.90

CO[C@H]1C[C@@H](SC)CC[C@H]1S:

1: C1-O2-C3-C4 71°; C4-C5-S6-C7 65°; C9-C10-S11-H27 174°; O2 on C3 equatorial; S6 on C5 equatorial; S11 on C10 axial | 0.00
2: C1-O2-C3-C4 70°; C4-C5-S6-C7 -170°; C9-C10-S11-H27 174°; O2 on C3 equatorial; S6 on C5 equatorial; S11 on C10 axial | 0.14
3: C1-O2-C3-C4 173°; C4-C5-S6-C7 -66°; C9-C10-S11-H27 -50°; O2 on C3 equatorial; S6 on C5 equatorial; S11 on C10 axial | 3.12
4: C1-O2-C3-C4 173°; C4-C5-S6-C7 58°; C9-C10-S11-H27 -48°; O2 on C3 equatorial; S6 on C5 equatorial; S11 on C10 axial | 3.23
5: C1-O2-C3-C4 173°; C4-C5-S6-C7 -169°; C9-C10-S11-H27 -50°; O2 on C3 equatorial; S6 on C5 equatorial; S11 on C10 axial | 3.53

NC(=O)[C@H]1CC[C@H]2OCCC[C@@H]2C1:

1: H14-N1-C2-O3 171°; N1-C2-C4-C5 41°; C2 on C4 axial; O8 on C7 equatorial; C11 on C12 equatorial; C6 on C7 equatorial; C13 on C12 equatorial | 0.00
2: H14-N1-C2-O3 10°; N1-C2-C4-C5 -174°; C2 on C4 axial; O8 on C7 equatorial; C11 on C12 equatorial; C6 on C7 equatorial; C13 on C12 equatorial | 0.83
3: H14-N1-C2-O3 180°; N1-C2-C4-C5 100° | 20.10
4: H14-N1-C2-O3 -7°; N1-C2-C4-C5 -25° | 24.72
5: H14-N1-C2-O3 10°; N1-C2-C4-C5 -170° | 28.20

NC(=O)[C@H]1CC[C@@H]2OCCC[C@H]2C1:

1: H14-N1-C2-O3 -179°; N1-C2-C4-C5 117°; C2 on C4 equatorial; O8 on C7 equatorial; C11 on C12 equatorial; C6 on C7 equatorial; C13 on C12 equatorial | 0.00
2: H14-N1-C2-O3 178°; N1-C2-C4-C5 71° | 25.48
3: H14-N1-C2-O3 177°; N1-C2-C4-C5 114° | 27.06

NC(=O)[C@H]1CC[C@@H]2OCCC[C@@H]2C1:

1: H14-N1-C2-O3 180°; N1-C2-C4-C5 105° | 0.00
2: H14-N1-C2-O3 -5°; N1-C2-C4-C5 139° | 0.91
3: H14-N1-C2-O3 -180°; N1-C2-C4-C5 81° | 1.57
4: H14-N1-C2-O3 -171°; N1-C2-C4-C5 53° | 5.95
5: H14-N1-C2-O3 10°; N1-C2-C4-C5 -171° | 7.52

CP(C)[C@@H]1C=C[C@@H](c2cccs2)C=C1:

1: C1-P2-C4-C5 174°; C6-C7-C8-C9 -121° | 0.00
2: C1-P2-C4-C5 -69°; C6-C7-C8-C9 -118° | 4.20
3: C1-P2-C4-C5 -168°; C6-C7-C8-C9 61° | 6.65